**Calculated bonds broken and formed (isolated molecules, 298.15 K, bond dissociation enthalpies in kJ/mol, ±2 kJ/mol)**

CCC1CCC(C(N)=O)C1 + chlorine, ClCl → hydrogen chloride, Cl + CCC1CC(Cl)C(C(N)=O)C1
Broken: H-C in CCC1CCC(C(N)=O)C1 405, Cl-Cl in chlorine, ClCl 242
Formed: H-Cl in hydrogen chloride, Cl 431, C-Cl in CCC1CC(Cl)C(C(N)=O)C1 352
ΔH = 647 - 783 = -136 kJ/mol